Conformers (calculated, isolated molecules, atoms numbered as in the SMILES, hydrogens last, ±0.1 kcal/mol)

C=CCc1ccnc(C(=C)C)n1

conformer: shape, energy above the lowest (kcal/mol)
- 1: C1-C2-C3-C4 122°; C2-C3-C4-C5 -102°; N7-C8-C9-C10 -1°, 0.00
- 2: C1-C2-C3-C4 121°; C2-C3-C4-C5 -93°; N7-C8-C9-C10 -179°, 0.02
- 3: C1-C2-C3-C4 -120°; C2-C3-C4-C5 74°; N7-C8-C9-C10 180°, 0.14
- 4: C1-C2-C3-C4 -2°; C2-C3-C4-C5 -82°; N7-C8-C9-C10 179°, 0.52
- 5: C1-C2-C3-C4 117°; C2-C3-C4-C5 77°; N7-C8-C9-C10 -179°, 0.70

C=CCc1ccnc(CCl)n1

- 1: C1-C2-C3-C4 121°; C2-C3-C4-C5 -107°; N7-C8-C9-Cl10 -91°, 0.00
- 2: C1-C2-C3-C4 -119°; C2-C3-C4-C5 73°; N7-C8-C9-Cl10 -91°, 0.14
- 3: C1-C2-C3-C4 -119°; C2-C3-C4-C5 74°; N7-C8-C9-Cl10 92°, 0.20
- 4: C1-C2-C3-C4 -4°; C2-C3-C4-C5 -90°; N7-C8-C9-Cl10 93°, 0.47
- 5: C1-C2-C3-C4 117°; C2-C3-C4-C5 79°; N7-C8-C9-Cl10 92°, 0.67

C=CCc1ccnc(CO)n1

- 1: C1-C2-C3-C4 123°; C2-C3-C4-C5 -102°; N7-C8-C9-O10 -179°; C8-C9-O10-H21 -1°; hydrogen bond O10-H···N11 2.01 Å, 0.00
- 2: C1-C2-C3-C4 120°; C2-C3-C4-C5 -74°; N7-C8-C9-O10 0°; C8-C9-O10-H21 0°; hydrogen bond O10-H···N7 2.02 Å, 0.05
- 3: C1-C2-C3-C4 120°; C2-C3-C4-C5 -75°; N7-C8-C9-O10 179°; C8-C9-O10-H21 2°; hydrogen bond O10-H···N11 2.01 Å, 0.24
- 4: C1-C2-C3-C4 115°; C2-C3-C4-C5 99°; N7-C8-C9-O10 -179°; C8-C9-O10-H21 0°; hydrogen bond O10-H···N11 2.01 Å, 0.53
- 5: C1-C2-C3-C4 118°; C2-C3-C4-C5 77°; N7-C8-C9-O10 0°; C8-C9-O10-H21 0°; hydrogen bond O10-H···N7 2.01 Å, 0.59

C=CCc1ccnc(NC(C)=O)n1

- 1: C1-C2-C3-C4 119°; C2-C3-C4-C5 -74°; N7-C8-N9-C10 -1°; C8-N9-C10-C11 0°, 0.00
- 2: C1-C2-C3-C4 -120°; C2-C3-C4-C5 75°; N7-C8-N9-C10 180°; C8-N9-C10-C11 1°, 0.16
- 3: C1-C2-C3-C4 114°; C2-C3-C4-C5 106°; N7-C8-N9-C10 -177°; C8-N9-C10-C11 -1°, 0.24
- 4: C1-C2-C3-C4 114°; C2-C3-C4-C5 101°; N7-C8-N9-C10 -178°; C8-N9-C10-C11 0°, 0.24
- 5: C1-C2-C3-C4 117°; C2-C3-C4-C5 78°; N7-C8-N9-C10 0°; C8-N9-C10-C11 -1°, 0.50

C=CCc1ccnc(OC(F)(F)F)n1

- 1: C1-C2-C3-C4 -118°; C2-C3-C4-C5 82°; N7-C8-O9-C10 180°; C8-O9-C10-F11 62°, 0.00
- 2: C1-C2-C3-C4 -118°; C2-C3-C4-C5 74°; N7-C8-O9-C10 0°; C8-O9-C10-F11 62°, 0.05
- 3: C1-C2-C3-C4 -119°; C2-C3-C4-C5 65°; N7-C8-O9-C10 -180°; C8-O9-C10-F11 180°, 0.09
- 4: C1-C2-C3-C4 0°; C2-C3-C4-C5 86°; N7-C8-O9-C10 180°; C8-O9-C10-F11 -62°, 0.44
- 5: C1-C2-C3-C4 116°; C2-C3-C4-C5 77°; N7-C8-O9-C10 1°; C8-O9-C10-F11 61°, 0.60

C=CCc1ccnc(P(C)C)n1

- 1: C1-C2-C3-C4 123°; C2-C3-C4-C5 -108°; N7-C8-P9-C10 144°, 0.00
- 2: C1-C2-C3-C4 124°; C2-C3-C4-C5 -111°; N7-C8-P9-C10 -147°, 0.09
- 3: C1-C2-C3-C4 119°; C2-C3-C4-C5 -74°; N7-C8-P9-C10 -41°, 0.27
- 4: C1-C2-C3-C4 116°; C2-C3-C4-C5 98°; N7-C8-P9-C10 -35°, 0.65